Enthalpies of isomers (computed, gas phase, 298.15 K)

C19H21N3O2 (±1.4 kJ/mol)

isomer	ΔH relative to the lowest isomer listed (kJ/mol)
C=C[C@]1(N)C[C@H](Oc2cccc3cccc(NC(=O)N4CC4)c23)C1	3.6
C=C[C@]1(N)C[C@@H](Oc2cccc3cccc(NC(=O)N4CC4)c23)C1	0.0

C10H15N4O2PS (±1.2 kJ/mol)

isomer	ΔH relative to the lowest isomer listed (kJ/mol)
C=C(CN)O/N=C/c1csc(C(=O)NP(C)C)n1	8.7
C=C(CN)O/N=C\c1csc(C(=O)NP(C)C)n1	0.0

C8H6F3N5O (±3 kJ/mol)

isomer	ΔH relative to the lowest isomer listed (kJ/mol)
C#CNC(=O)Cc1nnc(N)nc1C(F)(F)F	86.6
NNc1ccnc2c(OC(F)(F)F)cnnc12	41.5
Cc1cnc(C(=O)[C@@H](C#N)NC(F)(F)F)nn1	25.2
FC(F)(F)N(Cc1ncccn1)c1ncon1	0.0